Reaction enthalpies from bond strengths (calculated, isolated molecules, 298.15 K, bond dissociation enthalpies in kJ/mol, ±3 kJ/mol):

CC(=O)Oc1ccc2nc(C(C)C)[nH]c2c1 + chloromethane, CCl → isobutane, CC(C)C + CC(=O)Oc1ccc2nc(Cl)[nH]c2c1; broken C-C in CC(=O)Oc1ccc2nc(C(C)C)[nH]c2c1 449.8, C-Cl in chloromethane, CCl 349.7; formed C-C in isobutane, CC(C)C 369.2, C-Cl in CC(=O)Oc1ccc2nc(Cl)[nH]c2c1 412.8; ΔH 799.5 - 782.0 = 17.5 kJ/mol

CC(=O)Oc1ccc2nc(C)[nH]c2c1 + hydrogen, [H][H] → Cc1nc2ccc(OC=O)cc2[nH]1 + methane, C; broken C-C in CC(=O)Oc1ccc2nc(C)[nH]c2c1 388.7, H-H in hydrogen, [H][H] 435.4; formed C-H in Cc1nc2ccc(OC=O)cc2[nH]1 408.0, C-H in methane, C 438.0; ΔH 824.1 - 846.0 = -21.9 kJ/mol